**Calculated heats of reaction (isolated molecules, 298.15 K, ±0.04 eV)**

{"reaction": "CC(=O)NCOC(=O)c1cccc(CO)c1 = CC(=O)NCOC(=O)c1cccc(C=O)c1 + hydrogen ([H][H])", "type": "loss of hydrogen from the alcohol", "reaction_enthalpy_ev": 0.618, "delta_g_ev": 0.255}
{"reaction": "CC(=O)NCOC(=O)c1cccc(CO)c1 + nitric acid (O[N+](=O)[O-]) = CC(=O)NCOC(=O)c1cc(CO)ccc1[N+](=O)[O-] + water (O)", "type": "nitration of the aromatic ring with nitric acid", "reaction_enthalpy_ev": -1.028, "delta_g_ev": -0.942}
{"reaction": "CC(=O)NCOC(=O)c1cccc(CO)c1 + chlorine (ClCl) = CC(=O)NCOC(=O)c1cccc(C(O)Cl)c1 + hydrogen chloride (Cl)", "type": "chlorination of a saturated carbon", "reaction_enthalpy_ev": -1.421, "delta_g_ev": -1.375}
{"reaction": "CC(=O)NCOC(=O)c1cccc(CO)c1 + chlorine (ClCl) = CC(=O)NCOC(=O)c1cc(Cl)cc(CO)c1 + hydrogen chloride (Cl)", "type": "chlorination of the aromatic ring", "reaction_enthalpy_ev": -1.238, "delta_g_ev": -1.219}
{"reaction": "CC(=O)Nc1cc(C#N)ccn1 + methane (C) = ethane (CC) + N#Cc1ccnc(NC=O)c1", "type": "exchange of groups with methane", "reaction_enthalpy_ev": 0.402, "delta_g_ev": 0.396}
{"reaction": "CC(=O)Nc1cc(C#N)ccn1 + nitric acid (O[N+](=O)[O-]) = CC(=O)Nc1nccc(C#N)c1[N+](=O)[O-] + water (O)", "type": "nitration of the aromatic ring with nitric acid", "reaction_enthalpy_ev": -0.710, "delta_g_ev": -0.607}
{"reaction": "CC(=O)Nc1cc(C#N)ccn1 + nitric acid (O[N+](=O)[O-]) = CC(=O)Nc1cc(C#N)cc([N+](=O)[O-])n1 + water (O)", "type": "nitration of the aromatic ring with nitric acid", "reaction_enthalpy_ev": -1.147, "delta_g_ev": -1.085}
{"reaction": "CC(=O)Nc1cc(C#N)ccn1 + water (O) = acetic acid (CC(=O)O) + N#Cc1ccnc(N)c1", "type": "hydrolysis of the C(=O)-N bond", "reaction_enthalpy_ev": 0.032, "delta_g_ev": -0.022}